# Heats of reaction (computed, isolated molecules, 298.15 K, ±0.5 to 1 kcal/mol)

reaction,ΔH (kcal/mol)
COCN(C)C(=O)CN + 2 O -> COCN(C)C(=O)C[N+](=O)[O-] + 3 [H][H],107.8
COC(Cl)N(C)C(=O)C[N+](=O)[O-] + Cl -> COCN(C)C(=O)C[N+](=O)[O-] + ClCl,31.2
COCN(C)C(=O)C(Cl)[N+](=O)[O-] + Cl -> COCN(C)C(=O)C[N+](=O)[O-] + ClCl,22.5
COCN(C)C(C)=O + C[N+](=O)[O-] -> COCN(C)C(=O)C[N+](=O)[O-] + C,1.1
CNCOC + O=C(O)C[N+](=O)[O-] -> COCN(C)C(=O)C[N+](=O)[O-] + O,-6.9
CC[N+](=O)[O-] + COCN(C)C=O -> COCN(C)C(=O)C[N+](=O)[O-] + C,-0.5
C=C + CC1CCCC1F -> C=CC1CCCC1F + C,-4.9
CC(O)C1CCCC1F -> C=CC1CCCC1F + O,12.6
C=CC1C(F)CCC1Cl + Cl -> C=CC1CCCC1F + ClCl,30.6
FC1CCCC1CCCl -> C=CC1CCCC1F + Cl,15.4
FC1CCCC1C1CC=CCC1 -> C=CC1CCCC1F + C=CC=C,39.5
FC1CCCC1CCBr -> C=CC1CCCC1F + Br,17.7
C=CC1CCC(Cl)C1F + Cl -> C=CC1CCCC1F + ClCl,30.1
CC(Cl)C1CCCC1F -> C=CC1CCCC1F + Cl,18.0
C#N + CC1CN(C#N)CCO1 -> N#CC1CN(C#N)CCO1 + C,-1.0
N#CN1CCOC(Cl)(C#N)C1 + Cl -> N#CC1CN(C#N)CCO1 + ClCl,26.6
N#CC1CN(C(N)=O)CCO1 -> N#CC1CN(C#N)CCO1 + O,31.6
N#CC1OCCN(C#N)C1Cl + Cl -> N#CC1CN(C#N)CCO1 + ClCl,28.9
N#CN1CCOC(C(N)=O)C1 -> N#CC1CN(C#N)CCO1 + O,24.2
CC(=O)OC(Cc1ccc(N)cc1)C(N)Cl + Cl -> CC(=O)OC(CN)Cc1ccc(N)cc1 + ClCl,35.5
CC(=O)OC(CN)Cc1ccc(N)c(Cl)c1 + Cl -> CC(=O)OC(CN)Cc1ccc(N)cc1 + ClCl,30.7
CC(=O)O + NCC(O)Cc1ccc(N)cc1 -> CC(=O)OC(CN)Cc1ccc(N)cc1 + O,-2.3
CC(=O)OC(CN)Cc1ccc(N)cc1[N+](=O)[O-] + O -> CC(=O)OC(CN)Cc1ccc(N)cc1 + O[N+](=O)[O-],29.3
CC(=O)OC(CN)Cc1ccc(N)c([N+](=O)[O-])c1 + O -> CC(=O)OC(CN)Cc1ccc(N)cc1 + O[N+](=O)[O-],33.1
CC(=O)OC(Cl)(CN)Cc1ccc(N)cc1 + Cl -> CC(=O)OC(CN)Cc1ccc(N)cc1 + ClCl,29.0
CC + NCC(Cc1ccc(N)cc1)OC=O -> CC(=O)OC(CN)Cc1ccc(N)cc1 + C,-9.5
CC(=O)OCCc1ccc(N)cc1 + CCN -> CC(=O)OC(CN)Cc1ccc(N)cc1 + C,-6.9
O=C1OC(=O)C(c2ccc(C(F)(F)F)cc2)C1Cl -> O=C1C=C(c2ccc(C(F)(F)F)cc2)C(=O)O1 + Cl,2.9
O=C1C=C(c2ccc(C(F)(F)F)c([N+](=O)[O-])c2)C(=O)O1 + O -> O=C1C=C(c2ccc(C(F)(F)F)cc2)C(=O)O1 + O[N+](=O)[O-],20.4
O=C1C=C(c2ccc(C(F)(F)F)cc2[N+](=O)[O-])C(=O)O1 + O -> O=C1C=C(c2ccc(C(F)(F)F)cc2)C(=O)O1 + O[N+](=O)[O-],23.3
O=C1CC(Br)(c2ccc(C(F)(F)F)cc2)C(=O)O1 -> O=C1C=C(c2ccc(C(F)(F)F)cc2)C(=O)O1 + Br,6.4
O=C1C=C(c2ccc(C(F)(F)F)c(Cl)c2)C(=O)O1 + Cl -> O=C1C=C(c2ccc(C(F)(F)F)cc2)C(=O)O1 + ClCl,25.4
O=C1CC(c2ccc(C(F)(F)F)cc2)C(=O)O1 -> O=C1C=C(c2ccc(C(F)(F)F)cc2)C(=O)O1 + [H][H],23.1
O=C1C=C(c2ccc(C(F)(F)F)cc2Cl)C(=O)O1 + Cl -> O=C1C=C(c2ccc(C(F)(F)F)cc2)C(=O)O1 + ClCl,26.2
O=C1CC(Cl)(c2ccc(C(F)(F)F)cc2)C(=O)O1 -> O=C1C=C(c2ccc(C(F)(F)F)cc2)C(=O)O1 + Cl,3.5
CC(CCl)(CC1CC1)C(=O)O + Cl -> CC(C)(CC1CC1)C(=O)O + ClCl,27.6
CC(C)(CC1(Cl)CC1)C(=O)O + Cl -> CC(C)(CC1CC1)C(=O)O + ClCl,29.0
COC(=O)C(C)(C)CC1CC1 + O -> CC(C)(CC1CC1)C(=O)O + CO,5.2
CNC(=O)C(C)(C)CC1CC1 + O -> CC(C)(CC1CC1)C(=O)O + CN,5.2
CC(C)CC1CC1 + O=C=O -> CC(C)(CC1CC1)C(=O)O,5.1
CCCCC(C)(C)C(=O)O -> CC(C)(CC1CC1)C(=O)O + [H][H],35.8
CC(C)CC(C)(C)C(=O)O -> CC(C)(CC1CC1)C(=O)O + [H][H],36.4
CC(C)(C)C(=O)O + CC1CC1 -> CC(C)(CC1CC1)C(=O)O + C,-3.0
CSc1ncccc1C(C)(C)Cl + Cl -> CSc1ncccc1C(C)C + ClCl,27.1
CC(C)c1cccnc1S(C)=O + O -> CSc1ncccc1C(C)C + OO,45.6
CSc1ncccc1C(C)CCl + Cl -> CSc1ncccc1C(C)C + ClCl,28.9
CSc1ncc([N+](=O)[O-])cc1C(C)C + O -> CSc1ncccc1C(C)C + O[N+](=O)[O-],29.9
CC + CCc1cccnc1SC -> CSc1ncccc1C(C)C + C,-3.4
CSc1nc([N+](=O)[O-])ccc1C(C)C + O -> CSc1ncccc1C(C)C + O[N+](=O)[O-],30.1
CSc1nc(Cl)ccc1C(C)C + Cl -> CSc1ncccc1C(C)C + ClCl,30.7
CSc1ncc(Cl)cc1C(C)C + Cl -> CSc1ncccc1C(C)C + ClCl,28.2
O=[N+]([O-])COCOC(Cl)Cl + Cl -> O=[N+]([O-])COCOCCl + ClCl,25.9
NCOCOCCl + 2 O -> O=[N+]([O-])COCOCCl + 3 [H][H],109.4
O=[N+]([O-])COCOCO + Cl -> O=[N+]([O-])COCOCCl + O,0.6
O=[N+]([O-])C(Cl)OCOCCl + Cl -> O=[N+]([O-])COCOCCl + ClCl,25.0
O=C(O)COC(=O)c1ccc([N+](=O)[O-])c(S)c1 + O -> O=C(O)COC(=O)c1cccc(S)c1 + O[N+](=O)[O-],26.0
CNC(=O)COC(=O)c1cccc(S)c1 + O -> O=C(O)COC(=O)c1cccc(S)c1 + CN,8.0
COC(=O)c1cccc(S)c1 + O=C=O -> O=C(O)COC(=O)c1cccc(S)c1,8.1
O=C(O)COC(=O)c1cc(S)cc([N+](=O)[O-])c1 + O -> O=C(O)COC(=O)c1cccc(S)c1 + O[N+](=O)[O-],28.8
CCOC(=O)c1cccc(S)c1 + O=CO -> O=C(O)COC(=O)c1cccc(S)c1 + C,-5.4
COC(=O)COC(=O)c1cccc(S)c1 + O -> O=C(O)COC(=O)c1cccc(S)c1 + CO,5.2
Cc1cccc(S)c1 + O=COCC(=O)O -> O=C(O)COC(=O)c1cccc(S)c1 + C,-10.0
O=C(O)CO + O=C(O)c1cccc(S)c1 -> O=C(O)COC(=O)c1cccc(S)c1 + O,-1.2
O=Cc1cnc(C=O)c(Cl)c1 + Cl -> O=Cc1ccc(C=O)nc1 + ClCl,23.4
C=O + Cc1ccc(C=O)nc1 -> O=Cc1ccc(C=O)nc1 + C,-9.9
O=Cc1ccc(C=NO)nc1 + O -> O=Cc1ccc(C=O)nc1 + NO,14.4
N#CC(O)c1ccc(C=O)nc1 -> O=Cc1ccc(C=O)nc1 + C#N,9.0
CN=Cc1ccc(C=O)cn1 + O -> O=Cc1ccc(C=O)nc1 + CN,7.3
O=Cc1ccc(C(=O)O)nc1 + O -> O=Cc1ccc(C=O)nc1 + OO,87.6
O=Cc1ccc(C(O)O)cn1 -> O=Cc1ccc(C=O)nc1 + O,4.9
O=Cc1ccc(C(=O)O)cn1 + O -> O=Cc1ccc(C=O)nc1 + OO,87.4
O=[N+]([O-])c1ccccc1C1CC(CO)CO1 + O -> OCC1COC(c2ccccc2)C1 + O[N+](=O)[O-],28.6
CC1COC(c2ccccc2)C1 + CO -> OCC1COC(c2ccccc2)C1 + C,-6.0
O=[N+]([O-])c1cccc(C2CC(CO)CO2)c1 + O -> OCC1COC(c2ccccc2)C1 + O[N+](=O)[O-],30.8
OCC1COC(c2cccc(Cl)c2)C1 + Cl -> OCC1COC(c2ccccc2)C1 + ClCl,29.6
O=CC1COC(c2ccccc2)C1 + [H][H] -> OCC1COC(c2ccccc2)C1,-17.9
OCC1COC(c2ccc(Cl)cc2)C1 + Cl -> OCC1COC(c2ccccc2)C1 + ClCl,29.5
C=C1COC(c2ccccc2)C1 + O -> OCC1COC(c2ccccc2)C1,-8.3
OCC1(Cl)COC(c2ccccc2)C1 + Cl -> OCC1COC(c2ccccc2)C1 + ClCl,32.6
C=CC(CC)N=C=O -> C=CC(C=C)N=C=O + [H][H],31.9
C=CC(N=C=O)C(C)Cl -> C=CC(C=C)N=C=O + Cl,18.6
C=CC(CCCl)N=C=O -> C=CC(C=C)N=C=O + Cl,16.6
C=CC(Cl)(C=C)N=C=O + Cl -> C=CC(C=C)N=C=O + ClCl,28.9
C=CC(N=C=O)C(C)O -> C=CC(C=C)N=C=O + O,14.3
C=CC(CCO)N=C=O -> C=CC(C=C)N=C=O + O,10.0
C=CC(N=C=O)C1CC=CCC1 -> C=CC(C=C)N=C=O + C=CC=C,41.1
C=C + C=CC(C)N=C=O -> C=CC(C=C)N=C=O + C,-3.4